A distorted molecule, calculated positions (Å), displacements from the relaxed shape (Å), forces (kcal/mol/Å, ±0.2) and work on the way back, half of force times distance (kcal/mol). Atoms in the order of the SMILES, hydrogens last

**FC/C=C/c1ccccc1**

atom x y z dx dy dz Fx Fy Fz work
F1 -2.760 0.627 3.315 0.000 -0.001 0.045 5.8 -19.8 -18.3 0.4
C2 -2.570 -0.407 2.333 0.021 -0.020 0.004 -24.4 48.4 -17.5 0.8
C3 -1.705 0.118 1.200 0.009 0.033 -0.026 27.6 -83.3 61.6 2.1
C4 -0.538 -0.496 0.906 0.027 0.029 -0.007 -20.3 -12.5 16.0 0.5
C5 0.359 -0.160 -0.175 0.004 -0.002 -0.006 9.4 10.8 -17.4 -0.1
C6 -0.001 0.798 -1.168 -0.034 0.010 -0.019 25.7 -23.6 14.0 0.7
C7 0.909 1.111 -2.168 -0.039 -0.009 -0.031 32.7 -21.0 22.5 0.9
C8 2.210 0.516 -2.177 0.011 0.005 -0.006 -33.2 -15.4 30.9 0.3
C9 2.548 -0.450 -1.185 0.022 -0.011 0.027 -10.7 22.7 -36.4 0.7
C10 1.619 -0.790 -0.221 0.010 -0.020 0.001 -15.2 25.4 -15.5 0.3
H11 -2.180 -1.246 2.825 -0.025 -0.002 -0.014 19.5 -23.6 15.4 0.3
H12 -3.586 -0.665 1.988 0.001 -0.019 0.018 9.3 5.2 1.1 0.0
H13 -2.060 0.923 0.719 -0.004 -0.033 0.040 -24.8 63.1 -39.6 1.8
H14 -0.251 -1.386 1.506 0.008 -0.012 -0.009 -4.3 16.6 -7.4 0.1
H15 -0.966 1.260 -1.107 -0.026 0.001 0.040 -5.7 4.1 -3.9 0.0
H16 0.670 1.851 -2.881 -0.013 0.000 0.006 -5.2 13.4 -17.9 0.0
H17 2.903 0.756 -2.946 -0.007 -0.016 -0.003 9.6 4.7 -10.2 0.1
H18 3.492 -0.968 -1.254 -0.002 -0.047 -0.022 2.7 2.0 3.3 0.1
H19 1.886 -1.508 0.502 0.019 0.000 -0.025 1.6 -17.3 19.3 0.2

Sum of the work: 9.3 kcal/mol. Energy above the relaxed shape: 9.0 kcal/mol